**Enthalpies of homolysis, calculated (gas phase, 298.15 K, some bonds left out, ±0.6 kcal/mol)**

CC(=O)NC(B(O)O)C(=O)O:

bond: radicals formed; enthalpy of homolysis (kcal/mol)
C-C: methyl radical ([CH3]) + O=[C]NC(B(O)O)C(=O)O; 89.6
C-N: acetyl radical (C[C]=O) + [NH]C(B(O)O)C(=O)O; 92.8
C-N: CC([NH])=O + O=C(O)[CH]B(O)O; 88.7
C-B: CC(=O)N[CH]C(=O)O + O[B]O; 89.2
B-O: CC(=O)NC([B]O)C(=O)O + hydroxyl radical ([OH]); 153.6
C-C: CC(=O)N[CH]B(O)O + O=[C]O; 78.4
C-O: CC(=O)NC([C]=O)B(O)O + hydroxyl radical ([OH]); 111.4
C-H: [CH2]C(=O)NC(B(O)O)C(=O)O + hydrogen atom ([H]); 99.7
N-H: CC(=O)[N]C(B(O)O)C(=O)O + hydrogen atom ([H]); 104.4
C-H: CC(=O)N[C](B(O)O)C(=O)O + hydrogen atom ([H]); 83.8
O-H: CC(=O)NC(B(O)O)C([O])=O + hydrogen atom ([H]); 111.0

C(=CC1CCNC1)NCC1CCCCN1:

C-C: [CH]=CNCC1CCCCN1 + [CH]1CCNC1; 97.8
C-N: [CH]=CC1CCNC1 + [NH]CC1CCCCN1; 97.4
C-N: [NH]C=CC1CCNC1 + [CH2]C1CCCCN1; 69.9
C-C: [CH2]NC=CC1CCNC1 + [CH]1CCCCN1; 74.8
C-H: [C](=CC1CCNC1)NCC1CCCCN1 + hydrogen atom ([H]); 105.0
C-H: [C](=CNCC1CCCCN1)C1CCNC1 + hydrogen atom ([H]); 109.0
C-H: C(=C[C]1CCNC1)NCC1CCCCN1 + hydrogen atom ([H]); 80.9
C-H: [CH]1CNCC1C=CNCC1CCCCN1 + hydrogen atom ([H]); 97.6
C-H: [CH]1CC(C=CNCC2CCCCN2)CN1 + hydrogen atom ([H]); 89.6
N-H: C(=CC1CC[N]C1)NCC1CCCCN1 + hydrogen atom ([H]); 90.9
C-H: [CH]1NCCC1C=CNCC1CCCCN1 + hydrogen atom ([H]); 91.6
N-H: C(=CC1CCNC1)[N]CC1CCCCN1 + hydrogen atom ([H]); 81.8
C-H: [CH](NC=CC1CCNC1)C1CCCCN1 + hydrogen atom ([H]); 89.1
C-H: C(=CC1CCNC1)NC[C]1CCCCN1 + hydrogen atom ([H]); 90.3
C-H: [CH]1CCCNC1CNC=CC1CCNC1 + hydrogen atom ([H]); 100.4
C-H: [CH]1CCNC(CNC=CC2CCNC2)C1 + hydrogen atom ([H]); 99.0
C-H: [CH]1CCC(CNC=CC2CCNC2)NC1 + hydrogen atom ([H]); 101.0
C-H: [CH]1CCCC(CNC=CC2CCNC2)N1 + hydrogen atom ([H]); 91.2
N-H: C(=CC1CCNC1)NCC1CCCC[N]1 + hydrogen atom ([H]); 94.6